**Reaction thermochemistry, calculated (isolated molecules, 298.15 K, machine-learned potential, ±0.7 kcal/mol)**

| reaction | ΔH (kcal/mol) | ΔG (kcal/mol) | log10 K |
| --- | --- | --- | --- |
| CSC1CC([N+](=O)[O-])C(=O)O1 + OO ⇌ CS(=O)C1CC([N+](=O)[O-])C(=O)O1 + O | -49.4 | -47.7 | 34.9 |
| CSC1CC([N+](=O)[O-])C(=O)O1 + ClCl ⇌ CSC1OC(=O)C([N+](=O)[O-])C1Cl + Cl | -24.5 | -23.7 | 17.4 |
| CSC1CC([N+](=O)[O-])C(=O)O1 + ClCl ⇌ CSC1(Cl)CC([N+](=O)[O-])C(=O)O1 + Cl | -28.0 | -27.1 | 19.9 |
| CSC1CC([N+](=O)[O-])C(=O)O1 + 3 [H][H] ⇌ CSC1CC(N)C(=O)O1 + 2 O | -110.0 | -106.7 | 78.2 |
| CSC1CC([N+](=O)[O-])OC1=O + 3 [H][H] ⇌ CSC1CC(N)OC1=O + 2 O | -113.3 | -109.7 | 80.4 |
| CSC1CC([N+](=O)[O-])OC1=O + ClCl ⇌ CSC1(Cl)CC([N+](=O)[O-])OC1=O + Cl | -25.4 | -24.4 | 17.9 |
| CSC1CC([N+](=O)[O-])OC1=O + ClCl ⇌ O=C1OC([N+](=O)[O-])CC1SCCl + Cl | -26.9 | -25.9 | 19.0 |
| CSC1CC([N+](=O)[O-])OC1=O + OO ⇌ CS(=O)C1CC([N+](=O)[O-])OC1=O + O | -51.4 | -49.8 | 36.5 |
| CSC1CC(c2ccccc2)C(=O)O1 + OO ⇌ CS(=O)C1CC(c2ccccc2)C(=O)O1 + O | -50.1 | -48.5 | 35.5 |
| CSC1CC(c2ccccc2)C(=O)O1 + O[N+](=O)[O-] ⇌ CSC1CC(c2ccccc2[N+](=O)[O-])C(=O)O1 + O | -28.0 | -25.6 | 18.8 |
| CSC1CC(c2ccccc2)C(=O)O1 + ClCl ⇌ CSC1CC(c2cccc(Cl)c2)C(=O)O1 + Cl | -29.2 | -28.5 | 20.9 |
| CSC1CC(c2ccccc2)C(=O)O1 + ClCl ⇌ O=C1OC(SCCl)CC1c1ccccc1 + Cl | -27.0 | -25.9 | 19.0 |
| CSC1CC(c2ccccc2)C(=O)O1 + O[N+](=O)[O-] ⇌ CSC1CC(c2ccc([N+](=O)[O-])cc2)C(=O)O1 + O | -30.2 | -28.6 | 20.9 |
| CSC1CC(c2ccccc2)C(=O)O1 + ClCl ⇌ CSC1(Cl)CC(c2ccccc2)C(=O)O1 + Cl | -29.6 | -28.7 | 21.0 |
| CSC1CC(c2ccccc2)C(=O)O1 + ClCl ⇌ CSC1CC(c2ccccc2Cl)C(=O)O1 + Cl | -29.7 | -28.9 | 21.2 |